Conformers, calculated (isolated molecules, atoms numbered as in the SMILES, hydrogens last, ±0.4 kJ/mol)

O/N=C/[C@@H]1CC[C@@H]2[C@H](S)[C@H](B(O)O)[C@]2(CF)C1:

| conformer | shape | relative energy (kJ/mol) |
| --- | --- | --- |
| 1 | H18-O1-N2-C3 -178°; N2-C3-C4-C5 106°; C7-C8-S9-H27 -51°; C8-C10-B11-O12 -167°; C10-B11-O12-H29 -179° | 0.00 |
| 2 | H18-O1-N2-C3 180°; N2-C3-C4-C5 1°; C7-C8-S9-H27 171°; C8-C10-B11-O12 6°; C10-B11-O12-H29 1° | 5.04 |
| 3 | H18-O1-N2-C3 180°; N2-C3-C4-C5 122°; C7-C8-S9-H27 63°; C8-C10-B11-O12 21°; C10-B11-O12-H29 179° | 10.62 |
| 4 | H18-O1-N2-C3 179°; N2-C3-C4-C5 125°; C7-C8-S9-H27 171°; C8-C10-B11-O12 5°; C10-B11-O12-H29 3° | 13.97 |
| 5 | H18-O1-N2-C3 -180°; N2-C3-C4-C5 -123°; C7-C8-S9-H27 60°; C8-C10-B11-O12 36°; C10-B11-O12-H29 179° | 31.11 |

O=C(Nc1cnc(C(=O)O)c(NO)n1)N[C@@H]1CCCC[C@@H](NO)C1:

| conformer | shape | relative energy (kJ/mol) |
| --- | --- | --- |
| 1 | O1-C2-N3-C4 -180°; C2-N3-C4-C5 176°; N6-C7-C8-O9 -178°; C7-C8-O10-H27 0°; C7-C11-N12-O13 -159°; hydrogen bond O10-H···N6 2.01 Å; hydrogen bond N12-H···O9 1.97 Å; hydrogen bond N15-H···N14 1.92 Å | 0.00 |
| 2 | O1-C2-N3-C4 172°; C2-N3-C4-C5 179°; N6-C7-C8-O9 -178°; C7-C8-O10-H27 0°; C7-C11-N12-O13 -160°; hydrogen bond O10-H···N6 2.02 Å; hydrogen bond N12-H···O9 1.97 Å; hydrogen bond N15-H···N14 1.90 Å | 7.99 |
| 3 | O1-C2-N3-C4 0°; C2-N3-C4-C5 -1°; N6-C7-C8-O9 -177°; C7-C8-O10-H27 0°; C7-C11-N12-O13 -154°; hydrogen bond O10-H···N6 1.99 Å; hydrogen bond N12-H···O9 1.97 Å | 13.89 |
| 4 | O1-C2-N3-C4 1°; C2-N3-C4-C5 -1°; N6-C7-C8-O9 175°; C7-C8-O10-H27 180°; C7-C11-N12-O13 166°; hydrogen bond N12-H···O9 2.00 Å; hydrogen bond O13-H···N14 1.97 Å | 18.58 |
| 5 | O1-C2-N3-C4 -2°; C2-N3-C4-C5 3°; N6-C7-C8-O9 -172°; C7-C8-O10-H27 0°; C7-C11-N12-O13 47°; hydrogen bond O10-H···N6 1.92 Å; hydrogen bond O13-H···O9 1.76 Å | 22.03 |

c1cnc(Oc2cc(NC[C@@]34CCCC[C@@H]3CCC4)no2)cn1:

| conformer | shape | relative energy (kJ/mol) |
| --- | --- | --- |
| 1 | N3-C4-O5-C6 2°; C4-O5-C6-C7 -5°; C7-C8-N9-C10 37°; C8-N9-C10-C11 87°; N9-C10-C11-C12 -180°; C10 on C11 axial; C19 on C11 equatorial; C17 on C16 axial | 0.00 |
| 2 | N3-C4-O5-C6 1°; C4-O5-C6-C7 -1°; C7-C8-N9-C10 -169°; C8-N9-C10-C11 -175°; N9-C10-C11-C12 61° | 8.02 |
| 3 | N3-C4-O5-C6 4°; C4-O5-C6-C7 -7°; C7-C8-N9-C10 -172°; C8-N9-C10-C11 -114°; N9-C10-C11-C12 -67° | 10.56 |
| 4 | N3-C4-O5-C6 3°; C4-O5-C6-C7 -1°; C7-C8-N9-C10 48°; C8-N9-C10-C11 75°; N9-C10-C11-C12 56° | 11.76 |
| 5 | N3-C4-O5-C6 3°; C4-O5-C6-C7 1°; C7-C8-N9-C10 42°; C8-N9-C10-C11 -151°; N9-C10-C11-C12 -66° | 13.11 |

c1cnc(Oc2cc(NC[C@@]34CCCC[C@H]3CCC4)no2)cn1:

| conformer | shape | relative energy (kJ/mol) |
| --- | --- | --- |
| 1 | N3-C4-O5-C6 -2°; C4-O5-C6-C7 3°; C7-C8-N9-C10 169°; C8-N9-C10-C11 112°; N9-C10-C11-C12 61°; C10 on C11 axial; C19 on C11 equatorial; C17 on C16 equatorial | 0.00 |
| 2 | N3-C4-O5-C6 1°; C4-O5-C6-C7 1°; C7-C8-N9-C10 -165°; C8-N9-C10-C11 98°; N9-C10-C11-C12 65°; C10 on C11 axial; C19 on C11 equatorial; C17 on C16 equatorial | 0.31 |
| 3 | N3-C4-O5-C6 2°; C4-O5-C6-C7 1°; C7-C8-N9-C10 169°; C8-N9-C10-C11 176°; N9-C10-C11-C12 61°; C10 on C11 axial; C19 on C11 equatorial; C17 on C16 equatorial | 0.49 |
| 4 | N3-C4-O5-C6 166°; C4-O5-C6-C7 122°; C7-C8-N9-C10 36°; C8-N9-C10-C11 178°; N9-C10-C11-C12 55°; C10 on C11 axial; C19 on C11 equatorial; C17 on C16 equatorial | 12.63 |
| 5 | N3-C4-O5-C6 107°; C4-O5-C6-C7 -10°; C7-C8-N9-C10 38°; C8-N9-C10-C11 86°; N9-C10-C11-C12 61°; C10 on C11 axial; C19 on C11 equatorial; C17 on C16 equatorial | 14.12 |

CC(=O)N[C@@H](F)C(=O)O:

| conformer | shape | relative energy (kJ/mol) |
| --- | --- | --- |
| 1 | C1-C2-N4-C5 179°; C2-N4-C5-F6 92°; N4-C5-C7-O8 -14°; C5-C7-O9-H15 177° | 0.00 |
| 2 | C1-C2-N4-C5 171°; C2-N4-C5-F6 93°; N4-C5-C7-O8 31°; C5-C7-O9-H15 9° | 5.37 |
| 3 | C1-C2-N4-C5 10°; C2-N4-C5-F6 76°; N4-C5-C7-O8 -18°; C5-C7-O9-H15 177° | 7.47 |
| 4 | C1-C2-N4-C5 172°; C2-N4-C5-F6 -57°; N4-C5-C7-O8 112°; C5-C7-O9-H15 13°; hydrogen bond O9-H···O3 1.72 Å | 7.52 |
| 5 | C1-C2-N4-C5 -175°; C2-N4-C5-F6 159°; N4-C5-C7-O8 -114°; C5-C7-O9-H15 -4°; hydrogen bond O9-H···O3 1.77 Å | 9.08 |

15
CC(=O)N[C@@H](F)C(=O)O conformer 1, 0.00 kJ/mol
C -1.713 -2.007 -0.158
C -0.330 -1.455 0.061
O 0.583 -2.120 0.497
N -0.174 -0.123 -0.250
C 1.055 0.527 -0.071
F 1.832 0.486 -1.224
C 0.813 2.006 0.203
O -0.239 2.560 0.023
O 1.921 2.606 0.638
H -1.628 -2.933 -0.718
H -2.147 -2.241 0.813
H -2.369 -1.318 -0.685
H -0.947 0.426 -0.585
H 1.627 0.042 0.715
H 1.716 3.544 0.742

15
CC(=O)N[C@@H](F)C(=O)O conformer 2, 5.37 kJ/mol
C -1.119 1.268 -1.977
C -0.077 1.117 -0.903
O 0.914 1.806 -0.823
N -0.319 0.099 -0.001
C 0.665 -0.271 0.923
F 0.519 0.402 2.143
C 0.587 -1.770 1.220
O 0.222 -2.564 0.402
O 0.982 -2.119 2.444
H -0.853 0.618 -2.810
H -2.110 0.991 -1.625
H -1.119 2.295 -2.324
H -1.058 -0.558 -0.184
H 1.651 0.005 0.551
H 1.117 -1.318 2.965

15
CC(=O)N[C@@H](F)C(=O)O conformer 3, 7.47 kJ/mol
C 0.134 2.214 0.399
C -0.703 1.488 -0.622
O -1.435 2.053 -1.402
N -0.586 0.111 -0.649
C 0.086 -0.659 0.302
F -0.640 -0.797 1.492
C 0.260 -2.078 -0.228
O -0.378 -2.542 -1.130
O 1.192 -2.735 0.468
H -0.094 1.865 1.405
H 1.195 2.049 0.213
H -0.083 3.272 0.318
H -1.209 -0.375 -1.277
H 1.042 -0.227 0.586
H 1.220 -3.638 0.126

15
CC(=O)N[C@@H](F)C(=O)O conformer 4, 7.52 kJ/mol
C 1.285 -1.658 1.150
C 0.429 -0.886 0.187
O -0.280 -1.446 -0.633
N 0.470 0.474 0.310
C -0.148 1.373 -0.618
F 0.331 1.138 -1.889
C -1.686 1.324 -0.643
O -2.308 2.269 -0.241
O -2.247 0.236 -1.140
H 1.750 -2.480 0.615
H 2.048 -1.048 1.627
H 0.638 -2.079 1.919
H 1.168 0.863 0.917
H 0.119 2.386 -0.332
H -1.567 -0.467 -1.229

CC(=O)OCC(=O)OC(=O)CS:

| conformer | shape | relative energy (kJ/mol) |
| --- | --- | --- |
| 1 | C1-C2-O4-C5 -173°; C2-O4-C5-C6 -66°; O4-C5-C6-O7 157°; C5-C6-O8-C9 -53°; C6-O8-C9-O10 -8° | 0.00 |
| 2 | C1-C2-O4-C5 -178°; C2-O4-C5-C6 66°; O4-C5-C6-O7 18°; C5-C6-O8-C9 169°; C6-O8-C9-O10 138° | 2.87 |
| 3 | C1-C2-O4-C5 -177°; C2-O4-C5-C6 66°; O4-C5-C6-O7 18°; C5-C6-O8-C9 169°; C6-O8-C9-O10 136° | 3.37 |
| 4 | C1-C2-O4-C5 -177°; C2-O4-C5-C6 69°; O4-C5-C6-O7 19°; C5-C6-O8-C9 -28°; C6-O8-C9-O10 -10° | 5.62 |
| 5 | C1-C2-O4-C5 -176°; C2-O4-C5-C6 65°; O4-C5-C6-O7 -163°; C5-C6-O8-C9 174°; C6-O8-C9-O10 152° | 7.74 |